**Reaction thermochemistry (calculated, gas phase, 298.15 K, machine-learned potential, ±0.03 eV)**

| reaction | reaction enthalpy (eV) |
| --- | --- |
| O=S(=O)(O)OCOc1ccccc1 + ClCl -> O=S(=O)(O)OCOc1ccccc1Cl + Cl | -1.113 |
| O=S(=O)(O)OCOc1ccccc1 + O -> O=S(=O)(O)O + OCOc1ccccc1 | 0.136 |
| O=S(=O)(O)OCOc1ccccc1 + ClCl -> O=S(=O)(O)OC(Cl)Oc1ccccc1 + Cl | -1.102 |
| O=S(=O)(O)OCOc1ccccc1 + O[N+](=O)[O-] -> O=[N+]([O-])c1ccccc1OCOS(=O)(=O)O + O | -1.093 |
| O=S(=O)(O)OCOc1ccccc1 + O[N+](=O)[O-] -> O=[N+]([O-])c1ccc(OCOS(=O)(=O)O)cc1 + O | -1.194 |
| O=S(=O)(O)OCOc1ccccc1 + ClCl -> O=S(=O)(O)OCOc1ccc(Cl)cc1 + Cl | -1.186 |
| NC1COC2SCCC12 + ClCl -> NC1C(Cl)OC2SCCC21 + Cl | -1.570 |
| NC1COC2SCCC12 + OO -> NC1COC2C1CCS2=O + O | -2.178 |
| NC1COC2SCCC12 + ClCl -> NC1(Cl)COC2SCCC21 + Cl | -1.473 |
| CC(C)COC(=O)C(O)Cl + ClCl -> CC(C)COC(=O)C(O)(Cl)Cl + Cl | -1.066 |
| CC(C)COC(=O)C(O)Cl + C -> CC(C)C + COC(=O)C(O)Cl | 0.272 |
| CC(C)COC(=O)C(O)Cl + O -> CC(C)COC(=O)C(O)O + Cl | 0.032 |
| CC(C)COC(=O)C(O)Cl + C -> CC + CCCOC(=O)C(O)Cl | 0.199 |
| CC(C)COC(=O)C(O)Cl + O -> CC(C)CO + O=C(O)C(O)Cl | 0.288 |
| CC(C)COC(=O)C(O)Cl -> CC(C)COC(=O)C(=O)Cl + [H][H] | 0.882 |
| CC(C)COC(=O)C(O)Cl + ClCl -> CC(C)(Cl)COC(=O)C(O)Cl + Cl | -1.390 |
| COC(=O)N1CC(S)CC1=O + ClCl -> COC(=O)N1CC(S)C(Cl)C1=O + Cl | -1.150 |
| COC(=O)N1CC(S)CC1=O + O -> CO + O=C(O)N1CC(S)CC1=O | -0.047 |
| COC(=O)N1CC(S)CC1=O + ClCl -> O=C1CC(S)CN1C(=O)OCCl + Cl | -1.208 |
| c1cc(C2CO2)no1 + ClCl -> ClC1(c2ccon2)CO1 + Cl | -1.228 |
| c1cc(C2CO2)no1 + ClCl -> Clc1cc(C2CO2)no1 + Cl | -1.121 |
| c1cc(C2CO2)no1 + O[N+](=O)[O-] -> O=[N+]([O-])c1cc(C2CO2)no1 + O | -0.886 |
| c1cc(C2CO2)no1 + ClCl -> Clc1conc1C1CO1 + Cl | -0.982 |
| c1cc(C2CO2)no1 + O -> OCC(O)c1ccon1 | -1.044 |
| c1cc(C2CO2)no1 + O[N+](=O)[O-] -> O=[N+]([O-])c1conc1C1CO1 + O | -0.937 |
| c1cc(C2CO2)no1 + ClCl -> ClC1OC1c1ccon1 + Cl | -1.279 |
| CS(=O)(=O)CC=CCc1ccccc1 + O[N+](=O)[O-] -> CS(=O)(=O)CC=CCc1ccccc1[N+](=O)[O-] + O | -1.222 |
| CS(=O)(=O)CC=CCc1ccccc1 + Br -> CS(=O)(=O)CC(Br)CCc1ccccc1 | -0.640 |
| CS(=O)(=O)CC=CCc1ccccc1 + C=CC=C -> CS(=O)(=O)CC1CC=CCC1Cc1ccccc1 | -1.631 |
| CS(=O)(=O)CC=CCc1ccccc1 + O[N+](=O)[O-] -> CS(=O)(=O)CC=CCc1ccc([N+](=O)[O-])cc1 + O | -1.308 |
| CS(=O)(=O)CC=CCc1ccccc1 + ClCl -> CS(=O)(=O)CC=CCc1cccc(Cl)c1 + Cl | -1.275 |
| CS(=O)(=O)CC=CCc1ccccc1 + O -> CS(=O)(=O)CC(O)CCc1ccccc1 | -0.493 |
| CS(=O)(=O)CC=CCc1ccccc1 + ClCl -> CS(=O)(=O)CC=CCc1ccc(Cl)cc1 + Cl | -1.265 |
| CS(=O)(=O)CC=CCc1ccccc1 + Br -> CS(=O)(=O)CCC(Br)Cc1ccccc1 | -0.743 |
| N#CC=C=CCc1ccccc1 + O[N+](=O)[O-] -> N#CC=C=CCc1ccccc1[N+](=O)[O-] + O | -1.236 |
| N#CC=C=CCc1ccccc1 + BrBr -> N#CC(Br)C(Br)=CCc1ccccc1 | -1.373 |
| N#CC=C=CCc1ccccc1 + [H][H] -> N#CC=CCCc1ccccc1 | -1.824 |
| N#CC=C=CCc1ccccc1 + C=CC=C -> N#CC1CC=CCC1=CCc1ccccc1 | -2.232 |
| N#CC=C=CCc1ccccc1 + [H][H] -> N#CCC=CCc1ccccc1 | -1.768 |
| N#CC=C=CCc1ccccc1 + C -> C=C=CC#N + CCc1ccccc1 | 0.226 |
| N#CC=C=CCc1ccccc1 + O[N+](=O)[O-] -> N#CC=C=CCc1ccc([N+](=O)[O-])cc1 + O | -1.268 |
| N#CC=C=CCc1ccccc1 + O -> N#CC=C(O)CCc1ccccc1 | -1.406 |
| CC(C)(C)c1ccc(-c2ccccc2)[nH]1 + ClCl -> CC(C)(CCl)c1ccc(-c2ccccc2)[nH]1 + Cl | -1.274 |
| CC(C)(C)c1ccc(-c2ccccc2)[nH]1 + C -> CC + CC(C)c1ccc(-c2ccccc2)[nH]1 | 0.224 |
| CC(C)(C)c1ccc(-c2ccccc2)[nH]1 + O[N+](=O)[O-] -> CC(C)(C)c1cc([N+](=O)[O-])c(-c2ccccc2)[nH]1 + O | -1.291 |
| CC(C)(C)c1ccc(-c2ccccc2)[nH]1 + O[N+](=O)[O-] -> CC(C)(C)c1[nH]c(-c2ccccc2)cc1[N+](=O)[O-] + O | -1.294 |
| CC(C)(C)c1ccc(-c2ccccc2)[nH]1 + ClCl -> CC(C)(C)c1[nH]c(-c2ccccc2)cc1Cl + Cl | -1.185 |
| CC(C)(C)c1ccc(-c2ccccc2)[nH]1 + C -> CC(C)C + Cc1ccc(-c2ccccc2)[nH]1 | 0.192 |
| CC(C)(C)c1ccc(-c2ccccc2)[nH]1 + ClCl -> CC(C)(C)c1cc(Cl)c(-c2ccccc2)[nH]1 + Cl | -1.196 |
| CC(C)c1cccc(C(=O)CC(=O)O)c1 + O[N+](=O)[O-] -> CC(C)c1cc(C(=O)CC(=O)O)ccc1[N+](=O)[O-] + O | -1.092 |
| CC(C)c1cccc(C(=O)CC(=O)O)c1 + CN -> CNC(=O)CC(=O)c1cccc(C(C)C)c1 + O | -0.378 |
| CC(C)c1cccc(C(=O)CC(=O)O)c1 + ClCl -> CC(C)c1cccc(C(=O)CC(=O)O)c1Cl + Cl | -1.031 |
| CC(C)c1cccc(C(=O)CC(=O)O)c1 + CO -> COC(O)(CC(=O)O)c1cccc(C(C)C)c1 | -0.486 |
| CC(C)c1cccc(C(=O)CC(=O)O)c1 + ClCl -> CC(C)(Cl)c1cccc(C(=O)CC(=O)O)c1 + Cl | -1.331 |
| CC(C)c1cccc(C(=O)CC(=O)O)c1 + NO -> CC(C)c1cccc(C(CC(=O)O)=NO)c1 + O | -0.430 |
| CC(C)c1cccc(C(=O)CC(=O)O)c1 + O[N+](=O)[O-] -> CC(C)c1cccc(C(=O)CC(=O)O)c1[N+](=O)[O-] + O | -0.945 |
| CC(C)c1cccc(C(=O)CC(=O)O)c1 + C -> Cc1cccc(C(C)C)c1 + O=CCC(=O)O | 0.500 |
| Nc1ccc(NC(C(=O)O)C(F)(F)F)cc1 + O[N+](=O)[O-] -> Nc1ccc(NC(C(=O)O)C(F)(F)F)c([N+](=O)[O-])c1 + O | -1.316 |
| Nc1ccc(NC(C(=O)O)C(F)(F)F)cc1 + C -> CC(=O)O + Nc1ccc(NCC(F)(F)F)cc1 | -0.032 |
| Nc1ccc(NC(C(=O)O)C(F)(F)F)cc1 + ClCl -> Nc1ccc(NC(C(=O)O)C(F)(F)F)c(Cl)c1 + Cl | -1.307 |
| Nc1ccc(NC(C(=O)O)C(F)(F)F)cc1 -> Nc1ccc(NCC(F)(F)F)cc1 + O=C=O | -0.426 |
| Nc1ccc(NC(C(=O)O)C(F)(F)F)cc1 + CO -> COC(=O)C(Nc1ccc(N)cc1)C(F)(F)F + O | -0.257 |
| Nc1ccc(NC(C(=O)O)C(F)(F)F)cc1 + C -> CC(Nc1ccc(N)cc1)C(F)(F)F + O=CO | 0.169 |
| Nc1ccc(NC(C(=O)O)C(F)(F)F)cc1 + ClCl -> Nc1ccc(NC(Cl)(C(=O)O)C(F)(F)F)cc1 + Cl | -0.999 |
| Nc1ccc(NC(C(=O)O)C(F)(F)F)cc1 + O[N+](=O)[O-] -> Nc1ccc(NC(C(=O)O)C(F)(F)F)cc1[N+](=O)[O-] + O | -1.381 |
| CC(=O)CC(N)CC1CC1 + ClCl -> CC(=O)C(Cl)C(N)CC1CC1 + Cl | -1.194 |
| CC(=O)CC(N)CC1CC1 + O -> CC(O)(O)CC(N)CC1CC1 | -0.269 |
| CC(=O)CC(N)CC1CC1 + [H][H] -> CC(O)CC(N)CC1CC1 | -0.603 |
| CC(=O)CC(N)CC1CC1 + [H][H] -> CCCCC(N)CC(C)=O | -1.526 |
| CC(=O)CC(N)CC1CC1 + CN -> CN=C(C)CC(N)CC1CC1 + O | 0.081 |
| CC(=O)CC(N)CC1CC1 + NO -> CC(CC(N)CC1CC1)=NO + O | -0.403 |
| CC(=O)CC(N)CC1CC1 + C -> CC(C)=O + CC(N)CC1CC1 | 0.168 |
| CC(=O)CC(N)CC1CC1 + C -> CC=O + CCC(N)CC1CC1 | 0.508 |
| CC(=O)C(N)(O)Cc1ccc(C#N)cc1 + ClCl -> CC(=O)C(N)(O)Cc1ccc(C#N)cc1Cl + Cl | -1.209 |
| CC(=O)C(N)(O)Cc1ccc(C#N)cc1 + CO -> COC(C)(O)C(N)(O)Cc1ccc(C#N)cc1 | -0.460 |
| CC(=O)C(N)(O)Cc1ccc(C#N)cc1 + O -> CC(O)(O)C(N)(O)Cc1ccc(C#N)cc1 | -0.409 |
| CC(=O)C(N)(O)Cc1ccc(C#N)cc1 + ClCl -> N#Cc1ccc(CC(N)(O)C(=O)CCl)cc1 + Cl | -1.033 |
| CC(=O)C(N)(O)Cc1ccc(C#N)cc1 -> CC(=O)C(N)=Cc1ccc(C#N)cc1 + O | 0.284 |
| CC(=O)C(N)(O)Cc1ccc(C#N)cc1 + C -> CC(=O)C(N)O + CCc1ccc(C#N)cc1 | 0.308 |
| CC(=O)C(N)(O)Cc1ccc(C#N)cc1 + [H][H] -> CC(O)C(N)(O)Cc1ccc(C#N)cc1 | -0.663 |
| CC(=O)C(N)(O)Cc1ccc(C#N)cc1 + CN -> CN=C(C)C(N)(O)Cc1ccc(C#N)cc1 + O | -0.148 |